Calculated positions (Å) and forces (eV/Å, ±0.009), one bond to hydrogen stretched or pressed. Atoms in the order of the SMILES, hydrogens last

molecule,bond,relaxed length (Å),length (Å),"force on H, away from its neighbour (eV/Å)",energy above the relaxed shape (eV)
O/C(=C/F)Cc1ccc(Cl)cc1,C5–H16,1.091,1.004,3.686,0.148
COOc1cccc(CCc2ccccc2)c1,C17–H33,1.079,1.403,-4.902,1.065
C[S@@](=O)[C@@H]1C[C@H]1/C=C\CN,C9–H20,1.093,1.421,-4.201,0.946

# O/C(=C/F)Cc1ccc(Cl)cc1

atom,x (Å),y (Å),z (Å),Fx (eV/Å),Fy (eV/Å),Fz (eV/Å)
O1,0.271,-2.347,-1.072,0.034,0.018,0.016
C2,-0.938,-1.875,-0.628,-0.053,0.030,-0.073
C3,-2.021,-2.182,-1.335,-0.005,-0.017,-0.015
F4,-3.247,-1.824,-0.901,0.005,-0.002,-0.002
C5,-0.941,-1.085,0.643,-1.105,2.033,-2.567
C6,-0.047,0.128,0.530,-0.036,0.083,-0.087
C7,-0.355,1.142,-0.381,0.044,0.000,0.035
C8,0.462,2.255,-0.512,-0.024,0.014,-0.040
C9,1.605,2.355,0.273,0.006,-0.006,0.005
Cl10,2.630,3.739,0.106,0.004,0.004,0.010
C11,1.937,1.362,1.181,-0.027,0.013,-0.021
C12,1.105,0.252,1.301,-0.013,-0.048,0.025
H13,0.944,-1.692,-0.860,-0.019,-0.014,-0.008
H14,-2.024,-2.744,-2.254,0.004,0.002,0.012
H15,-1.962,-0.788,0.871,-0.038,0.047,-0.050
H16,-0.616,-1.672,1.390,1.201,-2.144,2.747
H17,-1.240,1.054,-0.996,-0.018,-0.004,-0.007
H18,0.222,3.040,-1.215,0.009,-0.018,0.019
H19,2.827,1.459,1.784,0.026,-0.006,0.010
H20,1.356,-0.524,2.014,0.006,0.014,-0.009

# COOc1cccc(CCc2ccccc2)c1

atom,x (Å),y (Å),z (Å),Fx (eV/Å),Fy (eV/Å),Fz (eV/Å)
C1,3.025,0.451,-0.967,-0.009,-0.031,-0.007
O2,2.365,1.348,-1.846,0.126,-0.018,-0.095
O3,1.643,0.525,-2.782,0.032,0.025,0.016
C4,0.335,0.370,-2.386,0.269,0.213,0.198
C5,-0.432,-0.428,-3.230,-0.107,0.000,0.073
C6,-1.763,-0.651,-2.911,-0.002,-0.026,-0.031
C7,-2.321,-0.094,-1.763,0.032,-0.038,-0.083
C8,-1.545,0.702,-0.925,0.176,0.263,0.282
C9,-2.116,1.248,0.354,-0.038,0.001,0.022
C10,-2.107,0.202,1.483,-0.029,0.015,0.001
C11,-0.721,-0.269,1.825,0.038,0.005,0.021
C12,-0.209,-1.450,1.290,-0.026,0.004,-0.009
C13,1.086,-1.864,1.583,0.001,0.024,0.013
C14,1.894,-1.093,2.413,0.001,-0.007,-0.011
C15,1.398,0.093,2.945,-0.011,-0.017,-0.006
C16,0.101,0.498,2.652,-0.018,-0.010,-0.002
C17,-0.208,0.940,-1.244,2.264,2.404,2.524
H18,2.308,-0.140,-0.397,-0.003,0.009,-0.003
H19,3.702,-0.198,-1.521,0.006,0.004,-0.001
H20,3.589,1.095,-0.295,0.002,0.005,0.002
H21,0.018,-0.855,-4.114,0.023,0.012,-0.005
H22,-2.369,-1.263,-3.564,0.007,0.011,0.014
H23,-3.360,-0.277,-1.522,0.020,0.015,0.014
H24,-1.538,2.118,0.672,0.002,-0.015,-0.032
H25,-3.143,1.579,0.190,0.000,-0.016,0.004
H26,-2.718,-0.650,1.179,-0.004,-0.016,-0.001
H27,-2.576,0.638,2.368,0.010,-0.007,-0.016
H28,-0.831,-2.048,0.635,0.009,0.006,0.011
H29,1.463,-2.785,1.163,0.009,-0.016,-0.002
H30,2.899,-1.416,2.647,0.000,0.001,-0.001
H31,2.016,0.696,3.596,0.008,0.007,0.004
H32,-0.283,1.418,3.077,0.001,0.002,-0.003
H33,0.585,1.746,-0.414,-2.790,-2.811,-2.889

# C[S@@](=O)[C@@H]1C[C@H]1/C=C\CN

atom,x (Å),y (Å),z (Å),Fx (eV/Å),Fy (eV/Å),Fz (eV/Å)
C1,-0.879,-1.106,3.748,0.005,0.008,0.033
S2,0.328,-0.376,2.639,0.024,-0.004,0.003
O3,1.210,-1.483,2.191,-0.011,0.012,0.002
C4,-0.808,-0.070,1.294,-0.028,0.004,-0.029
C5,-1.174,-1.213,0.403,-0.019,-0.005,0.017
C6,-0.228,-0.148,-0.095,-0.060,-0.007,0.004
C7,-0.697,0.822,-1.103,-0.019,-0.065,0.090
C8,0.044,1.437,-2.029,0.190,-0.270,0.207
C9,1.515,1.278,-2.249,1.326,-2.282,1.662
N10,1.760,0.920,-3.649,-0.016,-0.057,0.569
H11,-0.348,-1.407,4.648,-0.006,0.006,-0.017
H12,-1.317,-1.972,3.256,-0.007,-0.018,-0.011
H13,-1.640,-0.365,3.990,0.007,-0.001,-0.002
H14,-1.532,0.708,1.503,0.009,-0.012,0.005
H15,-0.727,-2.170,0.635,-0.005,0.015,-0.007
H16,-2.178,-1.231,0.004,-0.007,-0.001,0.002
H17,0.806,-0.459,-0.127,-0.054,0.008,0.017
H18,-1.760,1.042,-1.072,0.009,0.007,-0.007
H19,-0.448,2.112,-2.719,0.055,0.006,-0.022
H20,2.066,0.356,-1.318,-1.551,2.825,-2.698
H21,2.002,2.239,-2.071,0.162,-0.241,0.202
H22,1.381,0.000,-3.836,-0.024,0.043,-0.019
H23,2.753,0.870,-3.828,0.019,0.026,-0.003